## Conformers (computed, gas phase, atoms numbered as in the SMILES, hydrogens last, ±0.1 kcal/mol)

### C=Cc1cccc(C=C)c1CCCN1CCC1

| conformer | shape | energy above the lowest (kcal/mol) |
| --- | --- | --- |
| 1 | C1-C2-C3-C4 -32°; C6-C7-C8-C9 -35°; C7-C10-C11-C12 96°; C10-C11-C12-C13 170°; C11-C12-C13-N14 -67° | 0.00 |
| 2 | C1-C2-C3-C4 -36°; C6-C7-C8-C9 34°; C7-C10-C11-C12 83°; C10-C11-C12-C13 -173°; C11-C12-C13-N14 64° | 0.21 |
| 3 | C1-C2-C3-C4 -33°; C6-C7-C8-C9 33°; C7-C10-C11-C12 -90°; C10-C11-C12-C13 -180°; C11-C12-C13-N14 180° | 0.96 |
| 4 | C1-C2-C3-C4 -32°; C6-C7-C8-C9 -38°; C7-C10-C11-C12 106°; C10-C11-C12-C13 -65°; C11-C12-C13-N14 175° | 1.20 |
| 5 | C1-C2-C3-C4 -36°; C6-C7-C8-C9 36°; C7-C10-C11-C12 86°; C10-C11-C12-C13 -179°; C11-C12-C13-N14 -178° | 3.70 |

### CNC(=S)Nc1ccc(C#N)cc1

| conformer | shape | energy above the lowest (kcal/mol) |
| --- | --- | --- |
| 1 | C1-N2-C3-S4 -3°; N2-C3-N5-C6 6°; C3-N5-C6-C7 -143° | 0.00 |
| 2 | C1-N2-C3-S4 -2°; N2-C3-N5-C6 -180°; C3-N5-C6-C7 -143° | 2.02 |
| 3 | C1-N2-C3-S4 178°; N2-C3-N5-C6 -179°; C3-N5-C6-C7 142° | 2.31 |
| 4 | C1-N2-C3-S4 155°; N2-C3-N5-C6 -46°; C3-N5-C6-C7 -14° | 2.59 |